Effects of one substituent (computed, isolated molecules, 298.15 K, machine-learned potential, ±0.6 kcal/mol)

**Bond dissociation enthalpy**

substituent: molecule | product | bond dissociation enthalpy (kcal/mol)
acetyl: CC(=O)c1cccc(C(=O)O)c1 | CC(=O)c1[c]c(C(=O)O)ccc1 + [H] | 113.1
cyclopropyl: O=C(O)c1cccc(C2CC2)c1 | O=C(O)c1[c]c(C2CC2)ccc1 + [H] | 113.3
hydroxymethyl: O=C(O)c1cccc(CO)c1 | O=C(O)c1[c]c(CO)ccc1 + [H] | 114.2
formyl: O=Cc1cccc(C(=O)O)c1 | O=Cc1[c]c(C(=O)O)ccc1 + [H] | 114.6
hydroxy: O=C(O)c1cccc(O)c1 | O=C(O)c1[c]c(O)ccc1 + [H] | 114.8
carboxy: O=C(O)c1cccc(C(=O)O)c1 | O=C(O)c1[c]c(C(=O)O)ccc1 + [H] | 115.1
chloro: O=C(O)c1cccc(Cl)c1 | O=C(O)c1[c]c(Cl)ccc1 + [H] | 115.6
fluoro: O=C(O)c1cccc(F)c1 | O=C(O)c1[c]c(F)ccc1 + [H] | 116.5

**Deprotonation enthalpy**

substituent: molecule | product | deprotonation enthalpy (kcal/mol)
acetyl: CC(=O)c1cccc(S(=O)(=O)NCC(C)(C)C)c1 | CC(=O)c1cccc(S(=O)(=O)[N-]CC(C)(C)C)c1 | 336.3
fluoro: CC(C)(C)CNS(=O)(=O)c1cccc(F)c1 | CC(C)(C)C[N-]S(=O)(=O)c1cccc(F)c1 | 338.2
ethynyl: C#Cc1cccc(S(=O)(=O)NCC(C)(C)C)c1 | C#Cc1cccc(S(=O)(=O)[N-]CC(C)(C)C)c1 | 338.8
hydroxymethyl: CC(C)(C)CNS(=O)(=O)c1cccc(CO)c1 | CC(C)(C)C[N-]S(=O)(=O)c1cccc(CO)c1 | 339.2
methylthio: CSc1cccc(S(=O)(=O)NCC(C)(C)C)c1 | CSc1cccc(S(=O)(=O)[N-]CC(C)(C)C)c1 | 339.8
hydroxy: CC(C)(C)CNS(=O)(=O)c1cccc(O)c1 | CC(C)(C)C[N-]S(=O)(=O)c1cccc(O)c1 | 340.1
vinyl: C=Cc1cccc(S(=O)(=O)NCC(C)(C)C)c1 | C=Cc1cccc(S(=O)(=O)[N-]CC(C)(C)C)c1 | 340.5
isopropyl: CC(C)c1cccc(S(=O)(=O)NCC(C)(C)C)c1 | CC(C)c1cccc(S(=O)(=O)[N-]CC(C)(C)C)c1 | 341.7

**Hydrolysis of the C(=O)-O bond with O**

substituent: molecule | product | reaction enthalpy (kcal/mol)
fluoro: CC(=O)CC(=O)OCF | CC(=O)CC(=O)O + OCF | -0.4
nitro: CC(=O)CC(=O)OC[N+](=O)[O-] | CC(=O)CC(=O)O + O=[N+]([O-])CO | -0.1
methylsulfonyl: CC(=O)CC(=O)OCS(C)(=O)=O | CC(=O)CC(=O)O + CS(=O)(=O)CO | 1.1
methoxy: COCOC(=O)CC(C)=O | CC(=O)CC(=O)O + COCO | 1.6
methylthio: CSCOC(=O)CC(C)=O | CC(=O)CC(=O)O + CSCO | 2.6
allyl: C=CCCOC(=O)CC(C)=O | C=CCCO + CC(=O)CC(=O)O | 3.4
2-thienyl: CC(=O)CC(=O)OCc1cccs1 | CC(=O)CC(=O)O + OCc1cccs1 | 4.1
methyl: CCOC(=O)CC(C)=O | CC(=O)CC(=O)O + CCO | 4.7